Bond strengths, computed (gas phase, 298.15 K, ±2 kJ/mol)

CCC(C)CCCc1ccccc1

bond,radicals formed,bond dissociation enthalpy (kJ/mol)
C-H,CCC(C)CCCc1cc[c]cc1 + hydrogen atom ([H]),472.3
C-H,CCC(C)CCCc1c[c]ccc1 + hydrogen atom ([H]),469.9
C-H,CCC(C)CCCc1[c]cccc1 + hydrogen atom ([H]),469.4
C-C,[CH2]CCC(C)CC + phenyl radical ([c]1ccccc1),430.6
C-H,[CH2]C(CC)CCCc1ccccc1 + hydrogen atom ([H]),423.0
C-H,[CH2]CC(C)CCCc1ccccc1 + hydrogen atom ([H]),420.8
C-H,C[CH]C(C)CCCc1ccccc1 + hydrogen atom ([H]),409.9
C-H,CCC(C)C[CH]Cc1ccccc1 + hydrogen atom ([H]),409.6
C-H,CCC(C)[CH]CCc1ccccc1 + hydrogen atom ([H]),409.3
C-H,CC[C](C)CCCc1ccccc1 + hydrogen atom ([H]),401.9
C-C,[CH2]C(C)CC + [CH2]Cc1ccccc1,373.1
C-C,methyl radical ([CH3]) + [CH2]C(C)CCCc1ccccc1,372.5
C-H,CCC(C)CC[CH]c1ccccc1 + hydrogen atom ([H]),367.9
C-C,CC[CH]CCCc1ccccc1 + methyl radical ([CH3]),366.3
C-C,C[CH]CC + [CH2]CCc1ccccc1,363.4
C-C,ethyl radical ([CH2]C) + C[CH]CCCc1ccccc1,359.5
C-C,[CH2]CC(C)CC + benzyl radical ([CH2]c1ccccc1),322.6

NCC1C=C1c1ccc(Cl)cc1

bond,radicals formed,bond dissociation enthalpy (kJ/mol)
C-C,NCC1[C]=C1 + Clc1cc[c]cc1,491.3
C-H,NCC1C=C1c1c[c]c(Cl)cc1 + hydrogen atom ([H]),478.4
C-H,NCC1C=C1c1[c]cc(Cl)cc1 + hydrogen atom ([H]),475.1
C-H,NCC1[C]=C1c1ccc(Cl)cc1 + hydrogen atom ([H]),452.0
N-H,[NH]CC1C=C1c1ccc(Cl)cc1 + hydrogen atom ([H]),415.2
C-H,NC[C]1C=C1c1ccc(Cl)cc1 + hydrogen atom ([H]),408.5
C-Cl,NCC1C=C1c1cc[c]cc1 + chlorine atom ([Cl]),406.1
C-H,N[CH]C1C=C1c1ccc(Cl)cc1 + hydrogen atom ([H]),373.0
C-C,[CH2]N + Clc1ccc(C2=C[CH]2)cc1,343.9
C-N,amino radical ([NH2]) + [CH2]C1C=C1c1ccc(Cl)cc1,342.0

ClCCc1cccc(C2CC2)c1

bond,radicals formed,bond dissociation enthalpy (kJ/mol)
C-H,ClCCc1[c]ccc(C2CC2)c1 + hydrogen atom ([H]),471.0
C-H,ClCCc1cc[c]c(C2CC2)c1 + hydrogen atom ([H]),469.9
C-C,ClCCc1c[c]ccc1 + [CH]1CC1,469.2
C-H,ClCCc1c[c]cc(C2CC2)c1 + hydrogen atom ([H]),468.5
C-H,ClCCc1[c]c(C2CC2)ccc1 + hydrogen atom ([H]),468.0
C-H,ClCCc1cccc(C2[CH]C2)c1 + hydrogen atom ([H]),452.6
C-C,[CH2]CCl + [c]1cccc(C2CC2)c1,427.2
C-H,Cl[CH]Cc1cccc(C2CC2)c1 + hydrogen atom ([H]),408.8
C-H,ClCCc1cccc([C]2CC2)c1 + hydrogen atom ([H]),406.4
C-H,ClC[CH]c1cccc(C2CC2)c1 + hydrogen atom ([H]),367.1
C-Cl,chlorine atom ([Cl]) + [CH2]Cc1cccc(C2CC2)c1,355.7
C-C,[CH2]Cl + [CH2]c1cccc(C2CC2)c1,319.3